Calculated enthalpies of homolysis (gas phase, 298.15 K, some bonds left out, from a machine-learned potential, ±1.8 kJ/mol):

C#CCC(N)=O

| bond | radicals formed | enthalpy of homolysis (kJ/mol) |
| --- | --- | --- |
| C-C | C#C[CH2] + N[C]=O | 320.3 |
| C-H | C#C[CH]C(N)=O + [H] (hydrogen atom) | 362.9 |
| C-N | C#CC[C]=O + [NH2] (amino radical) | 424.4 |
| N-H | C#CCC([NH])=O + [H] (hydrogen atom) | 479.6 |
| C-C | [C]#C + [CH2]C(N)=O | 510.8 |
| C-H | [C]#CCC(N)=O + [H] (hydrogen atom) | 559.1 |

CP(C)C[N+](=O)[O-]

| bond | radicals formed | enthalpy of homolysis (kJ/mol) |
| --- | --- | --- |
| C-N | [CH2]P(C)C + O=[N+][O-] | 240.2 |
| C-P | C[P]C + [CH2][N+](=O)[O-] | 312.7 |
| C-P | [CH3] (methyl radical) + C[P]C[N+](=O)[O-] | 321.1 |
| C-H | CP(C)[CH][N+](=O)[O-] + [H] (hydrogen atom) | 393.9 |
| C-H | [CH2]P(C)C[N+](=O)[O-] + [H] (hydrogen atom) | 412.7 |

CSC(O)(O)Cc1ccc(C)cc1

| bond | radicals formed | enthalpy of homolysis (kJ/mol) |
| --- | --- | --- |
| C-S | C[S] + Cc1ccc(C[C](O)O)cc1 | 293.1 |
| C-C | CS[C](O)O + [CH2]c1ccc(C)cc1 | 314.8 |
| C-S | [CH3] (methyl radical) + Cc1ccc(CC(O)(O)[S])cc1 | 316.6 |
| C-H | [CH2]c1ccc(CC(O)(O)SC)cc1 + [H] (hydrogen atom) | 374.5 |
| C-H | CSC(O)(O)[CH]c1ccc(C)cc1 + [H] (hydrogen atom) | 378.9 |
| C-H | [CH2]SC(O)(O)Cc1ccc(C)cc1 + [H] (hydrogen atom) | 393.7 |
| C-O | CS[C](O)Cc1ccc(C)cc1 + [OH] (hydroxyl radical) | 400.9 |
| C-C | CSC(O)(O)Cc1cc[c]cc1 + [CH3] (methyl radical) | 433.0 |
| C-C | [CH2]C(O)(O)SC + Cc1cc[c]cc1 | 436.5 |
| C-H | CSC(O)(O)Cc1[c]cc(C)cc1 + [H] (hydrogen atom) | 470.2 |
| C-H | CSC(O)(O)Cc1c[c]c(C)cc1 + [H] (hydrogen atom) | 470.7 |